Distorted molecules, calculated positions (Å), relaxed positions (Å), forces (kJ/mol/Å, ±0.9) and work on the way back, half of force times distance (kJ/mol). Atoms in the order of the SMILES, hydrogens last

COc1ccc([C@@H]2C[C@H]2C2CCC2)cc1

{"atoms": ["C", "O", "C", "C", "C", "C", "C", "C", "C", "C", "C", "C", "C", "C", "C", "H", "H", "H", "H", "H", "H", "H", "H", "H", "H", "H", "H", "H", "H", "H", "H", "H", "H"],
 "positions": [[-2.409, 4.379, -2.853], [-1.187, 4.229, -2.161], [-1.059, 3.121, -1.379], [0.173, 2.969, -0.739], [0.403, 1.876, 0.077], [-0.582, 0.901, 0.283], [-0.356, -0.288, 1.139], [0.575, -0.236, 2.325], [0.884, -1.073, 1.176], [0.963, -2.521, 1.162], [2.285, -3.268, 1.461], [1.841, -4.356, 0.459], [0.879, -3.319, -0.16], [-1.801, 1.072, -0.362], [-2.052, 2.168, -1.19], [-2.588, 3.536, -3.524], [-3.249, 4.473, -2.162], [-2.316, 5.29, -3.434], [0.933, 3.719, -0.896], [1.367, 1.782, 0.56], [-1.23, -0.917, 1.257], [0.287, -0.788, 3.209], [1.079, 0.699, 2.516], [1.717, -0.588, 0.471], [0.184, -2.866, 1.849], [3.134, -2.703, 1.075], [2.49, -3.561, 2.489], [2.598, -4.797, -0.184], [1.292, -5.151, 0.96], [-0.101, -3.654, -0.496], [1.362, -2.766, -0.967], [-2.581, 0.335, -0.223], [-3.014, 2.258, -1.67]],
 "relaxed_positions": [[-2.409, 4.379, -2.853], [-1.187, 4.229, -2.161], [-1.059, 3.121, -1.379], [0.173, 2.969, -0.739], [0.403, 1.876, 0.077], [-0.582, 0.901, 0.283], [-0.356, -0.288, 1.139], [0.575, -0.236, 2.325], [0.96, -1.028, 1.112], [0.963, -2.521, 1.162], [2.285, -3.268, 1.461], [1.841, -4.356, 0.459], [0.879, -3.319, -0.16], [-1.801, 1.072, -0.362], [-2.052, 2.168, -1.19], [-2.588, 3.536, -3.524], [-3.249, 4.473, -2.162], [-2.316, 5.29, -3.434], [0.933, 3.719, -0.896], [1.367, 1.782, 0.56], [-1.23, -0.917, 1.257], [0.287, -0.788, 3.209], [1.079, 0.699, 2.516], [1.717, -0.588, 0.471], [0.184, -2.866, 1.849], [3.134, -2.703, 1.075], [2.49, -3.561, 2.489], [2.598, -4.797, -0.184], [1.292, -5.151, 0.96], [-0.101, -3.654, -0.496], [1.362, -2.766, -0.967], [-2.581, 0.335, -0.223], [-3.014, 2.258, -1.67]],
 "forces": [[-1.3, 0.6, 0.3], [-0.2, -0.3, -0.5], [1.0, -1.4, 0.3], [-1.6, -2.5, 2.2], [-0.7, -2.2, 0.4], [15.8, -5.4, -13.2], [-118.3, -3.4, 20.3], [-52.5, 3.9, 121.6], [397.3, 213.6, -339.0], [-53.6, -119.4, 48.6], [1.5, 10.0, 3.0], [-2.1, 4.1, 1.0], [-3.6, 7.6, -1.9], [-0.6, 0.5, -0.2], [2.3, 0.2, 2.0], [-0.3, -0.3, -0.5], [1.0, -0.2, 0.0], [0.0, 0.3, 0.1], [0.9, 0.7, -0.2], [-0.1, -0.9, -0.5], [-20.4, 17.1, 13.6], [-18.3, 19.8, 14.2], [15.6, -10.3, -10.1], [-158.5, -97.6, 134.7], [-2.3, -39.2, 3.1], [-0.3, 1.3, -0.9], [-1.0, 0.7, -0.5], [-0.2, 1.7, 0.5], [-0.3, -0.3, 0.0], [1.4, 1.0, 1.2], [1.3, 1.5, 0.1], [-1.5, -1.3, 0.3], [-0.3, -0.2, 0.1]],
 "work": [[0.0], [0.0], [0.0], [0.0], [0.0], [0.0], [0.0], [0.0], [30.8], [0.0], [0.0], [0.0], [0.0], [0.0], [0.0], [0.0], [0.0], [0.0], [0.0], [0.0], [0.0], [0.0], [0.0], [0.0], [0.0], [0.0], [0.0], [0.0], [0.0], [0.0], [0.0], [0.0], [0.0]]}

Sum of the work: 30.8 kJ/mol. Energy above the relaxed shape: 32.3 kJ/mol

C=CO[C@@H]([SiH3])/C=C/O

{"atoms": ["C", "C", "O", "C", "Si", "C", "C", "O", "H", "H", "H", "H", "H", "H", "H", "H", "H", "H"],
 "positions": [[0.245, 0.982, 2.279], [-0.23, 1.772, 1.371], [-0.704, 1.424, 0.084], [-0.614, -0.002, -0.223], [-1.852, -0.142, -1.665], [0.751, -0.384, -0.649], [1.353, -1.455, -0.145], [2.584, -1.923, -0.522], [0.584, 1.45, 3.24], [0.456, -0.071, 2.172], [-0.347, 2.87, 1.483], [-0.98, -0.597, 0.596], [-3.176, 0.249, -1.318], [-1.912, -1.597, -2.062], [-1.349, 0.651, -2.836], [1.238, 0.228, -1.344], [0.91, -2.07, 0.656], [2.933, -1.33, -1.176]],
 "relaxed_positions": [[0.286, 0.985, 2.298], [-0.239, 1.766, 1.354], [-0.709, 1.411, 0.131], [-0.629, 0.024, -0.237], [-1.838, -0.171, -1.679], [0.756, -0.375, -0.632], [1.37, -1.451, -0.138], [2.592, -1.919, -0.496], [0.588, 1.445, 3.226], [0.437, -0.075, 2.183], [-0.354, 2.831, 1.495], [-0.972, -0.597, 0.599], [-3.176, 0.315, -1.296], [-1.904, -1.601, -2.034], [-1.332, 0.599, -2.831], [1.243, 0.233, -1.388], [0.92, -2.076, 0.622], [2.959, -1.345, -1.174]],
 "forces": [[149.1, -59.8, 270.5], [-146.1, 187.4, -290.1], [64.8, -33.8, 164.2], [-59.4, 119.7, -108.1], [108.4, -90.9, -73.9], [-54.9, -82.1, 123.2], [36.6, -57.2, 36.3], [-57.5, -27.6, 62.0], [-44.6, -51.1, -104.6], [-20.8, 7.2, -10.8], [11.8, -96.5, 5.3], [-3.4, -24.8, 49.9], [-85.1, 42.1, 34.6], [6.5, 47.4, 9.3], [-13.0, -17.9, 38.7], [54.4, 76.5, -104.1], [26.5, 28.9, -57.7], [26.9, 32.6, -45.0]],
 "work": [[5.5], [2.6], [3.9], [2.8], [2.6], [0.5], [0.3], [0.5], [0.8], [0.1], [1.9], [0.1], [1.8], [0.1], [0.5], [2.6], [1.0], [0.1]]}

Sum of the work: 27.6 kJ/mol. Energy above the relaxed shape: 27.8 kJ/mol

N=C(CS)c1ccc(N)cc1

{"atoms": ["N", "C", "C", "S", "C", "C", "C", "C", "N", "C", "C", "H", "H", "H", "H", "H", "H", "H", "H", "H", "H"],
 "positions": [[0.951, -1.642, -2.011], [0.084, -1.506, -1.062], [-0.967, -2.495, -0.724], [-0.938, -4.041, -1.562], [0.141, -0.201, -0.31], [-0.854, 0.205, 0.619], [-0.771, 1.37, 1.296], [0.287, 2.219, 1.092], [0.346, 3.422, 1.828], [1.305, 1.884, 0.171], [1.182, 0.67, -0.467], [0.811, -2.544, -2.478], [-1.957, -2.082, -0.893], [-0.943, -2.677, 0.375], [0.172, -4.545, -0.967], [-1.689, -0.515, 0.804], [-1.604, 1.617, 1.982], [-0.536, 3.79, 2.149], [0.914, 4.128, 1.381], [2.129, 2.547, 0.018], [2.03, 0.427, -1.201]],
 "relaxed_positions": [[0.956, -1.658, -2.019], [0.109, -1.473, -1.086], [-0.965, -2.474, -0.683], [-0.943, -4.048, -1.566], [0.144, -0.208, -0.313], [-0.855, 0.148, 0.593], [-0.805, 1.352, 1.283], [0.258, 2.233, 1.09], [0.347, 3.414, 1.82], [1.27, 1.876, 0.191], [1.209, 0.682, -0.499], [0.795, -2.567, -2.455], [-1.951, -2.052, -0.884], [-0.914, -2.659, 0.389], [0.165, -4.532, -0.993], [-1.698, -0.505, 0.767], [-1.592, 1.608, 1.981], [-0.533, 3.774, 2.149], [0.909, 4.131, 1.393], [2.107, 2.546, 0.04], [1.984, 0.412, -1.201]],
 "forces": [[-61.5, -28.5, 57.2], [147.4, 141.8, -113.9], [-45.9, 9.2, 186.2], [38.1, -96.6, -35.1], [-146.6, -71.3, 88.2], [-33.1, -293.5, -119.1], [-148.4, 40.4, 108.6], [86.1, 168.6, 6.6], [38.5, -25.7, -40.5], [-153.4, -16.7, 119.4], [314.7, 18.7, -224.4], [0.1, 11.0, 10.9], [-13.2, 14.3, -17.9], [0.9, 9.6, -62.7], [-36.7, 19.6, -19.4], [60.3, 91.3, -7.3], [76.3, 5.9, -34.6], [7.8, -12.8, -12.6], [-15.7, -4.4, 17.2], [32.2, 13.2, -14.0], [-148.0, 5.7, 107.2]],
 "work": [[-0.2], [5.5], [3.9], [0.3], [-0.1], [9.9], [1.5], [-0.1], [0.3], [3.9], [8.0], [0.0], [0.1], [-0.3], [0.5], [0.3], [0.4], [0.1], [0.1], [-0.5], [3.4]]}

Sum of the work: 37.1 kJ/mol. Energy above the relaxed shape: 37.1 kJ/mol

C[SiH2]CS

{"atoms": ["C", "Si", "C", "S", "H", "H", "H", "H", "H", "H", "H", "H"],
 "positions": [[-1.177, 0.483, -1.133], [0.059, 0.782, 0.183], [0.474, -0.747, 1.16], [1.25, -1.994, 0.103], [-0.809, -0.277, -1.793], [-2.101, 0.133, -0.718], [-1.379, 1.372, -1.738], [1.298, 1.351, -0.334], [-0.431, 1.838, 1.154], [-0.449, -1.216, 1.496], [1.025, -0.571, 2.036], [2.2, -1.164, -0.42]],
 "relaxed_positions": [[-1.172, 0.481, -1.138], [0.059, 0.819, 0.215], [0.463, -0.749, 1.159], [1.27, -1.984, 0.095], [-0.787, -0.271, -1.826], [-2.11, 0.111, -0.722], [-1.388, 1.387, -1.703], [1.326, 1.334, -0.35], [-0.473, 1.827, 1.159], [-0.459, -1.226, 1.498], [1.073, -0.558, 2.041], [2.195, -1.17, -0.428]],
 "forces": [[3.9, 37.6, -43.5], [-9.6, 101.2, 106.2], [-99.8, -45.3, -95.1], [63.2, 34.4, -29.0], [16.6, -44.5, -40.4], [-55.7, -14.7, 23.7], [5.4, -7.8, 21.0], [38.5, -2.0, -29.8], [2.5, -41.7, -30.3], [-17.8, -3.0, -4.4], [92.8, 31.5, 102.1], [-40.0, -45.5, 19.6]],
 "work": [[0.1], [3.6], [0.6], [0.9], [0.7], [0.4], [0.3], [0.8], [0.1], [0.1], [2.7], [0.2]]}

Sum of the work: 10.4 kJ/mol. Energy above the relaxed shape: 10.3 kJ/mol

C/N=C(/Cc1ccncc1)[S@@](C)=O

{"atoms": ["C", "N", "C", "C", "C", "C", "C", "N", "C", "C", "S", "C", "O", "H", "H", "H", "H", "H", "H", "H", "H", "H", "H", "H", "H"],
 "positions": [[-0.928, 0.002, -3.273], [-1.532, 0.029, -1.894], [-1.027, -0.614, -0.953], [-1.477, -0.469, 0.566], [-0.566, 0.311, 1.33], [-0.191, 1.654, 0.955], [0.653, 2.466, 1.777], [1.222, 1.877, 2.655], [1.225, 0.472, 2.923], [0.204, -0.215, 2.192], [0.182, -1.95, -1.126], [1.667, -1.11, -1.124], [0.095, -2.806, 0.202], [-0.537, -1.106, -3.262], [-0.225, 0.599, -3.493], [-1.86, 0.008, -4.014], [-2.481, 0.017, 0.535], [-1.688, -1.306, 0.943], [-0.862, 2.181, 0.359], [0.755, 3.488, 1.603], [1.773, 0.244, 3.806], [0.216, -1.36, 2.516], [1.54, -0.36, -2.002], [1.652, -0.369, -0.212], [2.404, -1.696, -1.116]],
 "relaxed_positions": [[-0.979, -0.121, -3.22], [-1.474, 0.079, -1.868], [-1.062, -0.637, -0.912], [-1.55, -0.427, 0.497], [-0.54, 0.359, 1.298], [-0.346, 1.716, 1.048], [0.611, 2.405, 1.781], [1.375, 1.843, 2.724], [1.179, 0.542, 2.954], [0.247, -0.237, 2.276], [0.123, -2.038, -1.091], [1.606, -1.011, -1.105], [0.105, -2.771, 0.198], [-0.517, -1.095, -3.392], [-0.25, 0.66, -3.441], [-1.809, 0.006, -3.91], [-2.486, 0.122, 0.425], [-1.722, -1.392, 0.97], [-0.928, 2.224, 0.292], [0.777, 3.46, 1.604], [1.804, 0.097, 3.718], [0.154, -1.293, 2.486], [1.572, -0.345, -1.965], [1.663, -0.451, -0.175], [2.447, -1.695, -1.191]],
 "forces": [[-731.5, -830.6, 148.6], [22.3, 208.4, -111.0], [5.2, -19.4, 228.6], [-200.6, 551.0, -551.2], [-5.2, 536.4, -429.1], [-153.3, 0.5, 130.9], [-458.7, -134.0, -603.9], [634.6, -478.9, 805.2], [-322.4, 436.6, -267.8], [635.9, -627.1, 773.9], [-139.6, -379.2, 223.4], [-536.1, 886.7, 79.1], [20.2, 195.4, -265.6], [-24.9, 183.6, -99.4], [468.9, 466.8, -109.1], [222.0, 32.0, 138.8], [65.2, 12.0, -35.1], [-86.1, -666.8, 288.5], [-84.8, 55.3, -162.1], [17.9, 166.1, -18.9], [25.9, -78.6, 11.1], [-65.4, 224.1, -109.4], [81.1, -144.8, 100.5], [38.7, -156.7, -137.2], [570.9, -438.3, -28.9]],
 "work": [[73.7], [4.4], [4.8], [37.9], [19.7], [18.0], [12.5], [84.5], [18.5], [53.1], [24.7], [61.0], [4.1], [7.2], [5.5], [12.8], [2.4], [34.0], [9.4], [-2.1], [5.7], [11.2], [2.1], [4.1], [13.1]]}

Sum of the work: 522.3 kJ/mol. Energy above the relaxed shape: 502.1 kJ/mol